**Computed bond strengths of N#Cc1ccc(C(N)=O)nn1 (isolated molecules, 298.15 K, from a machine-learned potential, ±0.02 eV)**

bond: radicals formed; bond dissociation enthalpy (eV)
C-C: [C]#N + NC(=O)c1cc[c]nn1; 5.444
N-H: N#Cc1ccc(C([NH])=O)nn1 + [H] (hydrogen atom); 5.109
C-H: N#Cc1c[c]c(C(N)=O)nn1 + [H] (hydrogen atom); 5.003
C-H: N#Cc1[c]cc(C(N)=O)nn1 + [H] (hydrogen atom); 4.920
C-N: N#Cc1ccc([C]=O)nn1 + [NH2] (amino radical); 4.651
C-C: N#Cc1cc[c]nn1 + N[C]=O; 4.412